Bond strengths (calculated, gas phase, 298.15 K, some bonds left out, ±0.02 eV)

**CC(C)(C)C1CCCC(Cl)N1**

bond: radicals formed, bond dissociation enthalpy (eV)
- C-C: methyl radical ([CH3]) + C[C](C)C1CCCC(Cl)N1, 3.720
- C-C: tert-butyl radical (C[C](C)C) + ClC1CCC[CH]N1, 3.481
- C-Cl: CC(C)(C)C1CCC[CH]N1 + chlorine atom ([Cl]), 3.633
- C-H: [CH2]C(C)(C)C1CCCC(Cl)N1 + hydrogen atom ([H]), 4.382
- C-H: CC(C)(C)[C]1CCCC(Cl)N1 + hydrogen atom ([H]), 4.159
- C-H: CC(C)(C)C1[CH]CCC(Cl)N1 + hydrogen atom ([H]), 4.320
- C-H: CC(C)(C)C1C[CH]CC(Cl)N1 + hydrogen atom ([H]), 4.327
- C-H: CC(C)(C)C1CCC[C](Cl)N1 + hydrogen atom ([H]), 4.111
- N-H: CC(C)(C)C1CCCC(Cl)[N]1 + hydrogen atom ([H]), 4.281

**CC(C)(C)C1CCCC(F)N1**

- C-C: methyl radical ([CH3]) + C[C](C)C1CCCC(F)N1, 3.715
- C-C: tert-butyl radical (C[C](C)C) + FC1CCC[CH]N1, 3.471
- C-F: CC(C)(C)C1CCC[CH]N1 + fluorine atom ([F]), 4.975
- C-H: [CH2]C(C)(C)C1CCCC(F)N1 + hydrogen atom ([H]), 4.412
- C-H: CC(C)(C)[C]1CCCC(F)N1 + hydrogen atom ([H]), 4.020
- C-H: CC(C)(C)C1[CH]CCC(F)N1 + hydrogen atom ([H]), 4.324
- C-H: CC(C)(C)C1C[CH]CC(F)N1 + hydrogen atom ([H]), 4.322
- C-H: CC(C)(C)C1CC[CH]C(F)N1 + hydrogen atom ([H]), 4.364
- C-H: CC(C)(C)C1CCC[C](F)N1 + hydrogen atom ([H]), 4.214
- N-H: CC(C)(C)C1CCCC(F)[N]1 + hydrogen atom ([H]), 4.223

**CC(C)(C)C1CCCC(N)N1**

- C-C: methyl radical ([CH3]) + C[C](C)C1CCCC(N)N1, 3.716
- C-C: tert-butyl radical (C[C](C)C) + NC1CCC[CH]N1, 3.398
- C-N: CC(C)(C)C1CCC[CH]N1 + amino radical ([NH2]), 3.603
- C-H: [CH2]C(C)(C)C1CCCC(N)N1 + hydrogen atom ([H]), 4.387
- C-H: CC(C)(C)[C]1CCCC(N)N1 + hydrogen atom ([H]), 3.954
- C-H: CC(C)(C)C1[CH]CCC(N)N1 + hydrogen atom ([H]), 4.336
- C-H: CC(C)(C)C1C[CH]CC(N)N1 + hydrogen atom ([H]), 4.289
- C-H: CC(C)(C)C1CC[CH]C(N)N1 + hydrogen atom ([H]), 4.379
- C-H: CC(C)(C)C1CCC[C](N)N1 + hydrogen atom ([H]), 3.934
- N-H: CC(C)(C)C1CCCC([NH])N1 + hydrogen atom ([H]), 4.407
- N-H: CC(C)(C)C1CCCC(N)[N]1 + hydrogen atom ([H]), 4.056